# Computed geometry and vibrations (gas phase, Å, at the energy minimum)

## N#CC[C@@H](Cl)CC(F)(F)F, C5H5ClF3N

15
C5H5ClF3N
Cl 2.55 0.16 0.48
C -1.43 0.99 0.38
F -2.01 2.17 0.15
H -0.54 -1.75 -0.01
H 0.23 1.26 -0.90
F -2.03 0.09 -0.42
C 0.49 -1.45 -0.20
H 1.15 -2.25 0.13
C 0.80 -0.18 0.60
C 0.05 1.07 0.16
F -1.73 0.64 1.64
H 0.42 1.92 0.73
H 0.61 -0.38 1.65
C 0.66 -1.25 -1.64
N 0.78 -1.05 -2.77

Harmonic vibrations (cm^-1): 34, 56, 111, 143, 163, 251, 286, 346, 375, 384, 432, 544, 554, 635, 653, 744, 846, 883, 915, 963, 1019, 1123, 1146, 1198, 1245, 1277, 1285, 1306, 1361, 1388, 1425, 1474, 1483, 2304, 3080, 3084, 3121, 3131, 3146
Zero-point energy: 62.8 kcal/mol
Entropy at 298.15 K (vibrations below 60 cm^-1 counted as 60): 417.1 J/(mol K)
Rotational constants (GHz): 1.536, 0.782, 0.622

## c1cncc(Oc2ccnnn2)c1, C8H6N4O

19
C8H6N4O
N 3.51 -0.03 -1.46
O -0.17 -1.10 -0.27
C 1.88 -1.75 -1.18
N 1.45 0.51 -0.57
C -0.73 0.49 1.48
C 3.12 -1.32 -1.57
N -3.13 0.95 0.10
N 2.68 0.85 -0.97
H 0.20 0.30 1.99
H -2.42 -0.39 -1.31
C 1.06 -0.75 -0.67
H 3.86 -1.98 -1.99
C -2.86 1.56 1.26
H -3.61 2.24 1.63
C -1.01 -0.14 0.28
C -1.68 1.36 1.98
H 1.56 -2.77 -1.26
C -2.21 0.11 -0.38
H -1.52 1.88 2.91

Harmonic vibrations (cm^-1): 27, 47, 89, 183, 238, 321, 355, 379, 414, 480, 554, 592, 632, 657, 684, 718, 792, 803, 835, 859, 905, 933, 962, 1000, 1005, 1010, 1036, 1041, 1060, 1078, 1130, 1166, 1214, 1235, 1266, 1289, 1347, 1354, 1445, 1462, 1511, 1589, 1606, 1633, 1638, 3182, 3186, 3208, 3208, 3223, 3231
Zero-point energy: 85.5 kcal/mol
Entropy at 298.15 K (vibrations below 60 cm^-1 counted as 60): 412.2 J/(mol K)
Rotational constants (GHz): 2.520, 0.455, 0.422

## C#C[C@@]1(OC)CS[C@@H](OC2CCC2)N[C@@H](C(=O)OCC)C1, C15H23NO4S

44
C15H23NO4S
C 1.20 -0.73 -0.22
H -2.57 -3.38 0.90
H -2.52 3.03 1.58
H -4.07 3.99 -0.12
H -2.71 4.72 -0.97
C 3.20 -0.19 -1.51
O -1.74 -1.18 1.88
H 3.87 -2.56 -1.07
H 2.90 0.65 1.73
H -3.17 1.71 -0.62
C 2.69 -0.37 -0.14
C 0.53 -0.86 1.14
N 0.54 0.37 1.93
H -0.13 0.26 2.68
H -3.11 -2.07 -0.14
O -0.81 1.43 0.34
C 0.26 1.58 1.24
H 0.70 0.02 -0.82
C -2.57 2.53 -1.00
C -2.37 -2.86 -0.04
H 1.09 -1.61 1.71
C -2.04 3.61 0.79
C 2.94 0.91 0.68
C 3.51 -2.63 -0.04
H -3.34 -4.26 -1.32
H 2.54 -3.13 -0.03
C -3.02 3.87 -0.37
H -2.48 2.46 -2.08
H 3.98 0.10 -3.62
H 3.92 1.31 0.44
H -1.49 4.45 1.22
C -1.30 2.65 -0.17
C -2.36 -3.79 -1.22
C -0.89 -1.42 1.06
O 3.44 -1.35 0.57
C 3.61 -0.04 -2.63
H -2.14 -3.25 -2.14
H 1.10 -1.68 -0.75
O -1.06 -2.26 0.04
H 4.21 -3.20 0.55
H 0.00 2.34 1.98
H -1.61 -4.57 -1.09
S 1.77 2.24 0.37
H -0.51 3.17 -0.72

Harmonic vibrations (cm^-1): 11, 32, 35, 58, 68, 75, 76, 96, 99, 112, 130, 149, 150, 168, 199, 216, 242, 253, 264, 295, 318, 338, 352, 374, 408, 417, 429, 435, 450, 489, 501, 555, 592, 611, 625, 643, 659, 672, 695, 737, 776, 793, 797, 802, 814, 827, 875, 894, 911, 917, 930, 950, 958, 983, 990, 1018, 1050, 1062, 1074, 1090, 1126, 1142, 1145, 1150, 1173, 1180, 1185, 1188, 1196, 1229, 1233, 1250, 1251, 1254, 1265, 1266, 1276, 1277, 1285, 1304, 1312, 1318, 1330, 1362, 1382, 1398, 1403, 1421, 1435, 1452, 1473, 1480, 1491, 1492, 1496, 1507, 1511, 1518, 1520, 1525, 1527, 1783, 2165, 3015, 3016, 3026, 3052, 3057, 3063, 3070, 3071, 3079, 3082, 3086, 3099, 3113, 3126, 3133, 3134, 3142, 3143, 3145, 3146, 3152, 3460, 3529
Zero-point energy: 231.8 kcal/mol
Entropy at 298.15 K (vibrations below 60 cm^-1 counted as 60): 657.5 J/(mol K)
Rotational constants (GHz): 0.307, 0.244, 0.168

## C#C[C@@]1(OC)CS[C@H](OC2CCC2)N[C@@H](C(=O)OCC)C1, C15H23NO4S

44
C15H23NO4S
S -0.89 -2.07 1.54
H -2.57 -0.05 0.49
H 1.98 -3.09 2.58
H -1.40 3.28 2.34
H 1.33 -3.87 0.30
H 0.51 2.99 -4.20
H -0.71 1.80 -4.70
C 2.49 -2.69 1.71
C -1.76 0.66 0.41
H 2.69 -1.62 1.86
H 0.77 -0.38 1.49
C -0.85 0.25 -0.78
H 4.72 -3.00 1.50
H -0.91 3.31 0.63
C -2.86 1.04 3.68
H -2.40 2.90 -3.24
C -0.28 -2.09 -0.23
H -1.19 4.10 -2.74
H 0.17 0.56 -0.58
C -1.03 0.74 1.75
C -2.03 0.91 2.82
H 0.25 3.77 1.89
C -0.55 2.82 -4.36
H -1.79 -1.44 -1.41
O -0.06 1.79 1.78
C 3.76 -3.40 1.19
H 3.73 -4.47 1.38
H -0.55 -3.09 -0.56
O 1.10 -1.90 -0.28
H 3.44 -3.79 -1.04
N -0.87 -1.15 -1.12
C -1.34 3.09 -3.10
C -0.58 3.11 1.65
C 1.87 -2.92 0.32
O -0.86 2.25 -2.02
O -2.14 0.57 -2.78
H 3.65 -2.09 -0.56
H -3.59 1.14 4.45
H 0.07 -0.55 3.09
C -1.35 1.01 -1.99
H -2.21 1.64 0.22
C -0.17 -0.50 2.03
H -0.89 3.50 -5.15
C 3.28 -3.07 -0.25

Harmonic vibrations (cm^-1): 29, 32, 39, 46, 63, 69, 78, 101, 104, 115, 133, 143, 173, 194, 204, 225, 247, 249, 258, 274, 305, 319, 332, 373, 381, 422, 426, 443, 465, 490, 513, 551, 558, 604, 644, 646, 674, 696, 699, 719, 749, 791, 794, 800, 805, 828, 844, 882, 902, 924, 928, 948, 964, 982, 1000, 1029, 1041, 1066, 1070, 1082, 1114, 1128, 1141, 1159, 1173, 1174, 1187, 1193, 1202, 1211, 1220, 1234, 1249, 1253, 1254, 1257, 1266, 1275, 1291, 1294, 1309, 1324, 1339, 1365, 1382, 1394, 1410, 1423, 1431, 1465, 1469, 1480, 1480, 1493, 1495, 1501, 1508, 1514, 1516, 1519, 1522, 1795, 2164, 3020, 3030, 3033, 3051, 3065, 3068, 3073, 3077, 3080, 3082, 3090, 3099, 3114, 3127, 3129, 3134, 3136, 3140, 3143, 3146, 3153, 3458, 3566
Zero-point energy: 231.7 kcal/mol
Entropy at 298.15 K (vibrations below 60 cm^-1 counted as 60): 657.9 J/(mol K)
Rotational constants (GHz): 0.337, 0.205, 0.156

## CS(=O)(=O)c1cnccn1, C5H6N2O2S

16
C5H6N2O2S
H 1.84 -0.61 -2.46
C 0.29 -1.99 -1.85
H 0.68 2.49 0.33
H 0.43 -2.67 -2.69
C -0.81 -1.47 0.05
N -0.66 -2.31 -0.97
C -0.23 2.32 0.89
S -0.17 0.71 1.60
C 1.08 -0.85 -1.73
C -0.00 -0.35 0.18
H -0.31 3.01 1.73
H -1.58 -1.68 0.78
O 1.03 0.61 2.37
N 0.94 -0.02 -0.70
H -1.11 2.40 0.26
O -1.44 0.41 2.19

Harmonic vibrations (cm^-1): 43, 113, 171, 203, 261, 292, 320, 375, 411, 480, 536, 549, 622, 755, 768, 798, 872, 975, 975, 981, 1002, 1034, 1063, 1158, 1184, 1194, 1214, 1314, 1350, 1383, 1425, 1456, 1465, 1493, 1574, 1612, 3065, 3170, 3186, 3187, 3202, 3216
Zero-point energy: 72.1 kcal/mol
Entropy at 298.15 K (vibrations below 60 cm^-1 counted as 60): 390.4 J/(mol K)
Rotational constants (GHz): 2.638, 0.866, 0.757

## N#Cc1ncc(Cc2ccccc2)cn1, C12H9N3

24
C12H9N3
H 0.08 -1.18 1.84
H -0.95 -2.12 -0.44
H -2.75 0.94 -0.57
C -1.29 -0.22 0.50
C -2.26 0.78 0.38
N 2.12 0.82 -1.96
H 1.31 -2.73 -0.88
H -2.24 1.97 3.55
H 0.18 1.34 -1.55
C -0.89 -1.06 -0.69
C -0.67 -0.41 1.73
H -0.53 0.20 3.78
C 4.33 0.11 -2.39
C 2.99 -0.19 -1.95
H -1.59 -0.88 -1.51
C -1.98 1.36 2.70
H -3.35 2.34 1.37
C -2.60 1.57 1.47
N 5.41 0.36 -2.74
C 0.89 0.53 -1.56
C -1.01 0.37 2.83
N 2.76 -1.45 -1.58
C 0.51 -0.75 -1.15
C 1.51 -1.71 -1.18

Harmonic vibrations (cm^-1): 10, 20, 42, 96, 146, 208, 250, 280, 344, 405, 406, 409, 452, 511, 550, 553, 611, 628, 668, 708, 717, 777, 807, 831, 858, 861, 914, 939, 969, 988, 998, 1008, 1019, 1050, 1060, 1100, 1172, 1182, 1200, 1223, 1230, 1244, 1283, 1297, 1324, 1344, 1366, 1424, 1458, 1485, 1492, 1534, 1593, 1627, 1635, 1654, 2296, 3045, 3091, 3168, 3168, 3170, 3172, 3190, 3200, 3211
Zero-point energy: 115.3 kcal/mol
Entropy at 298.15 K (vibrations below 60 cm^-1 counted as 60): 458.2 J/(mol K)
Rotational constants (GHz): 1.629, 0.283, 0.277